Reaction energies, calculated (isolated molecules, 298.15 K, machine-learned potential, ±0.7 kcal/mol):

{"reaction": "CC(C=O)C=CCC(=O)O + C=CC=C -> CC(C=O)C1CC=CCC1CC(=O)O", "type": "Diels-Alder reaction with 1,3-butadiene", "reaction_enthalpy_kcal_per_mol": -38.5}
{"reaction": "CC(C=O)C=CCC(=O)O + CO -> COC(=O)CC=CC(C)C=O + O", "type": "esterification with methanol", "reaction_enthalpy_kcal_per_mol": -5.0}
{"reaction": "CC(C=O)C=CCC(=O)O + NO -> CC(C=CCC(=O)O)C=NO + O", "type": "oxime formation", "reaction_enthalpy_kcal_per_mol": -12.1}
{"reaction": "CC(C=O)C=CCC(=O)O + O -> CC(C=O)C(O)CCC(=O)O", "type": "addition of water to the C=C bond", "reaction_enthalpy_kcal_per_mol": -12.5}
{"reaction": "CC=CC(C=O)[Si](C)(C)C + NO -> CC=CC(C=NO)[Si](C)(C)C + O", "type": "oxime formation", "reaction_enthalpy_kcal_per_mol": -11.9}
{"reaction": "CC=CC(C=O)[Si](C)(C)C + CN -> CC=CC(C=NC)[Si](C)(C)C + O", "type": "imine formation with methylamine", "reaction_enthalpy_kcal_per_mol": -3.4}
{"reaction": "CC=CC(C=O)[Si](C)(C)C + C#N -> CC=CC(C(O)C#N)[Si](C)(C)C", "type": "addition of hydrogen cyanide to the carbonyl group", "reaction_enthalpy_kcal_per_mol": -12.4}
{"reaction": "CC=CC(C=O)[Si](C)(C)C + C -> C=O + CC=CC(C)[Si](C)(C)C", "type": "exchange of groups with methane", "reaction_enthalpy_kcal_per_mol": 14.3}
{"reaction": "CCC(C=O)C=Cc1ccc(OC)cc1 + Cl -> CCC(C=O)C(Cl)Cc1ccc(OC)cc1", "type": "addition of hydrogen chloride to the C=C bond", "reaction_enthalpy_kcal_per_mol": -11.3}
{"reaction": "CCC(C=O)C=Cc1ccc(OC)cc1 + C -> CC=Cc1ccc(OC)cc1 + CCCC=O", "type": "exchange of groups with methane", "reaction_enthalpy_kcal_per_mol": 3.6}
{"reaction": "CCC(C=O)C=Cc1ccc(OC)cc1 + [H][H] -> CCC(C=O)CCc1ccc(OC)cc1", "type": "hydrogenation of the C=C bond", "reaction_enthalpy_kcal_per_mol": -25.8}
{"reaction": "CCC(C=O)C=Cc1ccc(OC)cc1 + ClCl -> CCC(C=O)C=Cc1ccc(OC)c(Cl)c1 + Cl", "type": "chlorination of the aromatic ring", "reaction_enthalpy_kcal_per_mol": -27.6}